## Conformers (computed, isolated molecules, atoms numbered as in the SMILES, hydrogens last, ±0.1 kcal/mol)

### C=CC[N@]1C[C@H]1COC

conformer: shape | energy above the lowest (kcal/mol)
- 1: C1-C2-C3-N4 -4°; C2-C3-N4-C5 156°; C5-C6-C7-O8 156°; C6-C7-O8-C9 -179° | 0.00
- 2: C1-C2-C3-N4 124°; C2-C3-N4-C5 -86°; C5-C6-C7-O8 160°; C6-C7-O8-C9 -70° | 0.03
- 3: C1-C2-C3-N4 -122°; C2-C3-N4-C5 154°; C5-C6-C7-O8 -87°; C6-C7-O8-C9 -178° | 0.19
- 4: C1-C2-C3-N4 123°; C2-C3-N4-C5 -88°; C5-C6-C7-O8 -90°; C6-C7-O8-C9 180° | 0.40
- 5: C1-C2-C3-N4 -3°; C2-C3-N4-C5 -89°; C5-C6-C7-O8 -91°; C6-C7-O8-C9 -179° | 0.41

### C[C@H]1CCCCC1=O

- 1: differs in other angles | 0.00
- 2: differs in other angles | 1.75
- 3: differs in other angles | 3.80

### O=C(c1ccoc1)[C@H]1CCO[C@H]([N+](=O)[O-])C1

- 1: O1-C2-C3-C4 -1°; O1-C2-C8-C9 -18°; O11-C12-N13-O14 -171°; C2 on C8 equatorial; N13 on C12 axial | 0.00
- 2: O1-C2-C3-C4 5°; O1-C2-C8-C9 -92°; O11-C12-N13-O14 -13°; C2 on C8 equatorial; N13 on C12 axial | 0.50
- 3: O1-C2-C3-C4 179°; O1-C2-C8-C9 -16°; O11-C12-N13-O14 -174°; C2 on C8 equatorial; N13 on C12 axial | 0.58
- 4: O1-C2-C3-C4 3°; O1-C2-C8-C9 -100°; O11-C12-N13-O14 -25°; C2 on C8 axial; N13 on C12 equatorial | 3.99

### O=C(c1ccoc1)[C@H]1CCO[C@@H]([N+](=O)[O-])C1

- 1: O1-C2-C3-C4 -8°; O1-C2-C8-C9 -14°; O11-C12-N13-O14 -13°; C2 on C8 axial; N13 on C12 axial | 0.00
- 2: O1-C2-C3-C4 4°; O1-C2-C8-C9 -101°; O11-C12-N13-O14 6°; C2 on C8 axial; N13 on C12 axial | 0.38
- 3: O1-C2-C3-C4 -175°; O1-C2-C8-C9 -108°; O11-C12-N13-O14 -169°; C2 on C8 axial; N13 on C12 axial | 0.81
- 4: O1-C2-C3-C4 6°; O1-C2-C8-C9 -96°; O11-C12-N13-O14 -157°; C2 on C8 equatorial; N13 on C12 equatorial | 1.21